# Calculated heats of reaction (isolated molecules, 298.15 K, ±0.6 kcal/mol)

reaction	heat of reaction (kcal/mol)	Gibbs energy of reaction (kcal/mol)
N#Cc1cc(C=O)on1 + methane, C → formaldehyde, C=O + Cc1cc(C#N)no1	4.0	2.4
N#Cc1cc(C=O)on1 + hydrogen, [H][H] → N#Cc1cc(CO)on1	-19.4	-11.4
CCCOC(=O)c1cccc(Br)c1 + methane, C → ethane, CC + CCOC(=O)c1cccc(Br)c1	2.7	1.7
CCCOC(=O)c1cccc(Br)c1 + chlorine, ClCl → CCC(Cl)OC(=O)c1cccc(Br)c1 + hydrogen chloride, Cl	-30.5	-29.5
CNCC(C)(C)C + methane, C → isobutane, CC(C)C + CCNC	4.8	3.0
CNCC(C)(C)C + chlorine, ClCl → CNC(Cl)C(C)(C)C + hydrogen chloride, Cl	-36.5	-35.6
CC#COC(=O)CC(=O)O + hydrogen, [H][H] → CC=COC(=O)CC(=O)O	-54.7	-44.5
CC#COC(=O)CC(=O)O + methanol, CO → CC#COC(=O)CC(=O)OC + water, O	-5.5	-4.3
C#CC1COC(C=C)C1 + hydrogen chloride, Cl → C#CC1COC(C(C)Cl)C1	-18.8	-7.9
C#CC1COC(C=C)C1 + hydrogen chloride, Cl → C#CC1COC(CCCl)C1	-16.2	-5.2
C#Cc1ncccc1Cc1ccccc1 + chlorine, ClCl → C#Cc1nccc(Cl)c1Cc1ccccc1 + hydrogen chloride, Cl	-29.1	-28.1
C#Cc1ncccc1Cc1ccccc1 + chlorine, ClCl → C#Cc1ncccc1C(Cl)c1ccccc1 + hydrogen chloride, Cl	-27.2	-26.3
NC(=O)C1COOO1 + chlorine, ClCl → NC(=O)C1(Cl)COOO1 + hydrogen chloride, Cl	-26.9	-26.2
NC(=O)C1COOO1 + methane, C → CC1COOO1 + formamide, NC=O	7.5	5.2
CN(C)CCSc1cncs1 + hydrogen peroxide, OO → CN(C)CCS(=O)c1cncs1 + water, O	-48.8	-47.4
CN(C)CCSc1cncs1 + nitric acid, O[N+](=O)[O-] → CN(C)CCSc1cnc([N+](=O)[O-])s1 + water, O	-24.1	-22.5
CCCC1CNCCC1(C)N + chlorine, ClCl → CCCC1CNCC(Cl)C1(C)N + hydrogen chloride, Cl	-31.9	-31.3
CCCC1CNCCC1(C)N + chlorine, ClCl → CCCC1(Cl)CNCCC1(C)N + hydrogen chloride, Cl	-31.0	-29.6
CCCC(C)C(C)=O + hydrogen cyanide, C#N → CCCC(C)C(C)(O)C#N	-10.0	1.7
CCCC(C)C(C)=O + methane, C → acetaldehyde, CC=O + CCCC(C)C	9.5	7.5
CC(=O)Nc1cnsc1 + water, O → acetic acid, CC(=O)O + Nc1cnsc1	3.5	2.2
CC(=O)Nc1cnsc1 + chlorine, ClCl → CC(=O)Nc1cnsc1Cl + hydrogen chloride, Cl	-25.2	-24.7
C=Cc1cccc(C(=O)OCC#N)c1 + nitric acid, O[N+](=O)[O-] → C=Cc1cc(C(=O)OCC#N)ccc1[N+](=O)[O-] + water, O	-25.0	-23.2
C=Cc1cccc(C(=O)OCC#N)c1 + hydrogen, [H][H] → CCc1cccc(C(=O)OCC#N)c1	-28.5	-19.9